## Computed heats of reaction (isolated molecules, 298.15 K, machine-learned potential, ±0.6 kcal/mol)

reaction: reaction enthalpy (kcal/mol)
- Cc1cscc1N(C)C + ClCl ⇌ Cc1csc(Cl)c1N(C)C + Cl: -23.3
- Cc1cscc1N(C)C + O[N+](=O)[O-] ⇌ Cc1csc([N+](=O)[O-])c1N(C)C + O: -24.0
- Cc1cscc1N(C)C + ClCl ⇌ Cc1c(N(C)C)csc1Cl + Cl: -26.8
- Cc1cscc1N(C)C + ClCl ⇌ Cc1cscc1N(C)CCl + Cl: -33.4
- Cc1cscc1N(C)C + O[N+](=O)[O-] ⇌ Cc1c(N(C)C)csc1[N+](=O)[O-] + O: -27.6
- Cc1cscc1N(C)C + ClCl ⇌ CN(C)c1cscc1CCl + Cl: -27.5
- Oc1ccc(C(F)(F)F)o1 + C ⇌ Cc1ccc(O)o1 + FC(F)F: 1.6
- Oc1ccc(C(F)(F)F)o1 + O[N+](=O)[O-] ⇌ O=[N+]([O-])c1cc(O)oc1C(F)(F)F + O: -20.7
- Oc1ccc(C(F)(F)F)o1 + ClCl ⇌ Oc1oc(C(F)(F)F)cc1Cl + Cl: -24.7
- Oc1ccc(C(F)(F)F)o1 + O[N+](=O)[O-] ⇌ O=[N+]([O-])c1cc(C(F)(F)F)oc1O + O: -31.4
- Oc1ccc(C(F)(F)F)o1 + ClCl ⇌ Oc1cc(Cl)c(C(F)(F)F)o1 + Cl: -23.2
- C1=CC(C2CCC2)C=CC1 + Cl ⇌ ClC1CCC=CC1C1CCC1: -14.4
- C1=CC(C2CCC2)C=CC1 + ClCl ⇌ ClC1(C2CCC2)C=CCC=C1 + Cl: -32.9
- C1=CC(C2CCC2)C=CC1 + Br ⇌ BrC1CCC=CC1C1CCC1: -16.4
- C1=CC(C2CCC2)C=CC1 + ClCl ⇌ ClC1C=CC(C2CCC2)C=C1 + Cl: -30.5
- C1=CC(C2CCC2)C=CC1 + [H][H] ⇌ CCCCC1C=CCC=C1: -33.4
- C1=CC(C2CCC2)C=CC1 + O ⇌ OC1CC=CC(C2CCC2)C1: -9.3
- C1=CC(C2CCC2)C=CC1 + BrBr ⇌ BrC1CC=CC(C2CCC2)C1Br: -29.1
- C1=CC(C2CCC2)C=CC1 + [H][H] ⇌ CCC(C)C1C=CCC=C1: -34.1
- O=Cc1ccc(Cc2ccccc2)s1 + ClCl ⇌ O=Cc1ccc(Cc2cccc(Cl)c2)s1 + Cl: -29.0
- O=Cc1ccc(Cc2ccccc2)s1 + ClCl ⇌ O=Cc1ccc(C(Cl)c2ccccc2)s1 + Cl: -26.9
- O=Cc1ccc(Cc2ccccc2)s1 + O ⇌ OC(O)c1ccc(Cc2ccccc2)s1: -1.7
- O=Cc1ccc(Cc2ccccc2)s1 + O[N+](=O)[O-] ⇌ O=Cc1ccc(Cc2ccc([N+](=O)[O-])cc2)s1 + O: -30.0
- O=Cc1ccc(Cc2ccccc2)s1 + C ⇌ Cc1ccc(C=O)s1 + Cc1ccccc1: 2.5
- O=Cc1ccc(Cc2ccccc2)s1 + [H][H] ⇌ OCc1ccc(Cc2ccccc2)s1: -12.9
- O=Cc1ccc(Cc2ccccc2)s1 + CO ⇌ COC(O)c1ccc(Cc2ccccc2)s1: -6.5
- O=Cc1ccc(Cc2ccccc2)s1 + C#N ⇌ N#CC(O)c1ccc(Cc2ccccc2)s1: -7.5
- Cc1cccc(CO)n1 + O[N+](=O)[O-] ⇌ Cc1nc(CO)ccc1[N+](=O)[O-] + O: -26.3
- Cc1cccc(CO)n1 + ClCl ⇌ Cc1ccc(Cl)c(CO)n1 + Cl: -28.8
- Cc1cccc(CO)n1 + ClCl ⇌ OCc1cccc(CCl)n1 + Cl: -25.7
- Cc1cccc(CO)n1 + ClCl ⇌ Cc1cc(Cl)cc(CO)n1 + Cl: -29.3
- Cc1cccc(CO)n1 + O[N+](=O)[O-] ⇌ Cc1ccc([N+](=O)[O-])c(CO)n1 + O: -27.0
- NC1CCC(=O)C(N)C1 + O ⇌ NC1CCC(O)(O)C(N)C1: -10.2
- NC1CCC(=O)C(N)C1 + C#N ⇌ N#CC1(O)CCC(N)CC1N: -15.8
- NC1CCC(=O)C(N)C1 + ClCl ⇌ NC1CC(N)C(=O)C(Cl)C1 + Cl: -28.0
- NC1CCC(=O)C(N)C1 + NO ⇌ NC1CCC(=NO)C(N)C1 + O: -10.2
- NC1CCC(=O)C(N)C1 + CO ⇌ COC1(O)CCC(N)CC1N: -13.0
- NC1CCC(=O)C(N)C1 + ClCl ⇌ NC1CCC(=O)C(N)C1Cl + Cl: -31.2
- NC1CCC(=O)C(N)C1 + CN ⇌ CN=C1CCC(N)CC1N + O: 0.0
- NC1CCC(=O)C(N)C1 + [H][H] ⇌ NC1CCC(O)C(N)C1: -16.6